Reaction enthalpies from bond strengths (calculated, isolated molecules, 298.15 K, bond dissociation enthalpies in kcal/mol, machine-learned potential, ±0.5 kcal/mol)

CC#CCCCl + hydrogen peroxide (OO) → CC#CC(O)CCl + water (O)
Broken: C-H in CC#CCCCl 89.0, O-O in hydrogen peroxide (OO) 50.1
Formed: C-O in CC#CC(O)CCl 82.7, H-O in water (O) 118.6
ΔH = 139.1 - 201.3 = -62.2 kcal/mol

CC#CCCN + hydrogen chloride (Cl) → CC#CCl + ethylamine (CCN)
Broken: C-C in CC#CCCN 125.3, Cl-H in hydrogen chloride (Cl) 103.0
Formed: C-Cl in CC#CCl 109.7, C-H in ethylamine (CCN) 101.7
ΔH = 228.3 - 211.4 = 16.9 kcal/mol

CC(=O)CCBr + hydrogen bromide (Br) → CC(=O)CBr + bromomethane (CBr)
Broken: C-C in CC(=O)CCBr 84.1, Br-H in hydrogen bromide (Br) 87.2
Formed: C-Br in CC(=O)CBr 62.5, C-H in bromomethane (CBr) 100.6
ΔH = 171.3 - 163.1 = 8.2 kcal/mol

CC(=O)CCC=O + hydrogen bromide (Br) → O=CCCC(=O)Br + methane (C)
Broken: C-C in CC(=O)CCC=O 86.1, Br-H in hydrogen bromide (Br) 87.2
Formed: C-Br in O=CCCC(=O)Br 69.9, C-H in methane (C) 104.7
ΔH = 173.3 - 174.6 = -1.3 kcal/mol

CC(=O)CCCC#N + hydrogen ([H][H]) → CCC#N + acetone (CC(C)=O)
Broken: C-C in CC(=O)CCCC#N 86.7, H-H in hydrogen ([H][H]) 104.1
Formed: C-H in CCC#N 102.9, C-H in acetone (CC(C)=O) 96.4
ΔH = 190.8 - 199.3 = -8.5 kcal/mol

CC(=O)CCCC(N)=O + hydrogen sulfide (S) → CC(=O)CCS + acetamide (CC(N)=O)
Broken: C-C in CC(=O)CCCC(N)=O 87.9, S-H in hydrogen sulfide (S) 90.9
Formed: C-S in CC(=O)CCS 75.6, C-H in acetamide (CC(N)=O) 98.5
ΔH = 178.8 - 174.1 = 4.7 kcal/mol